Enthalpies of isomers, calculated (gas phase, 298.15 K, ±0.3 kcal/mol)

**C11H14N2O**

| isomer | ΔH relative to the lowest isomer listed (kcal/mol) |
| --- | --- |
| CC(=O)NC/N=C/c1ccc(C)cc1 | 0.0 |
| CC(=O)NC/N=C\c1ccc(C)cc1 | 5.2 |

**C7H13FO3**

| isomer | ΔH relative to the lowest isomer listed (kcal/mol) |
| --- | --- |
| CO[C@@H]1OCC[C@@H]1[C@@H](F)CO | 0.0 |
| CO[C@@H]1OCC[C@@H]1[C@H](F)CO | 0.1 |
| CO[C@@H]1OCC[C@H]1[C@@H](F)CO | 0.2 |
| CO[C@@H]1OCC[C@H]1[C@H](F)CO | 0.3 |

**C14H16BN5O3S**

| isomer | ΔH relative to the lowest isomer listed (kcal/mol) |
| --- | --- |
| Cc1c(C(N)=O)cnc(B(O)O)c1/C=N/c1nc2c(s1)C[C@@]2(C)N | 0.0 |
| Cc1c(C(N)=O)cnc(B(O)O)c1/C=N\c1nc2c(s1)C[C@@]2(C)N | 3.9 |

**C4H4F3NO**

| isomer | ΔH relative to the lowest isomer listed (kcal/mol) |
| --- | --- |
| O=C1N[C@@H](C(F)F)[C@H]1F | 0.0 |
| NCC#COC(F)(F)F | 36.4 |